# Bond dissociation enthalpy by substituent (calculated, isolated molecules, 298.15 K, ±0.6 kcal/mol)

substituent	molecule	product	bond dissociation enthalpy (kcal/mol)
carbamoyl	NC(=O)COC(=O)NCc1ccccc1	NC(=O)COC(=O)[N]Cc1ccccc1 + [H]	106.9
vinyl	C=CCOC(=O)NCc1ccccc1	C=CCOC(=O)[N]Cc1ccccc1 + [H]	107.1
methyl	CCOC(=O)NCc1ccccc1	CCOC(=O)[N]Cc1ccccc1 + [H]	107.3
acetamido	CC(=O)NCOC(=O)NCc1ccccc1	CC(=O)NCOC(=O)[N]Cc1ccccc1 + [H]	107.5
bromo	O=C(NCc1ccccc1)OCBr	O=C([N]Cc1ccccc1)OCBr + [H]	109.1

substituent	molecule	product	bond dissociation enthalpy (kcal/mol)
H	Cc1ccncc1	Cc1c[c]ncc1 + [H]	107.2
methylthio	CSc1cc(C)ccn1	CSc1cc(C)c[c]n1 + [H]	107.6
acetyl	CC(=O)c1cc(C)ccn1	CC(=O)c1cc(C)c[c]n1 + [H]	107.7
acetamido	CC(=O)Nc1cc(C)ccn1	CC(=O)Nc1cc(C)c[c]n1 + [H]	107.9
nitro	Cc1ccnc([N+](=O)[O-])c1	Cc1c[c]nc([N+](=O)[O-])c1 + [H]	108.8

substituent	molecule	product	bond dissociation enthalpy (kcal/mol)
tert-butyl	CC(C)(C)c1ccc(-c2ccccc2)nn1	CC(C)(C)c1c[c]c(-c2ccccc2)nn1 + [H]	109.4
dimethylamino	CN(C)c1ccc(-c2ccccc2)nn1	CN(C)c1c[c]c(-c2ccccc2)nn1 + [H]	109.5
cyclopropyl	c1ccc(-c2ccc(C3CC3)nn2)cc1	[c]1cc(C2CC2)nnc1-c1ccccc1 + [H]	109.7
H	c1ccc(-c2cccnn2)cc1	[c]1ccnnc1-c1ccccc1 + [H]	109.8
methylsulfonyl	CS(=O)(=O)c1ccc(-c2ccccc2)nn1	CS(=O)(=O)c1c[c]c(-c2ccccc2)nn1 + [H]	110.7